# Enthalpies of isomers, computed (gas phase, 298.15 K)

## C9H20Si (±0.02 eV)

isomer: relative enthalpy (eV)
CC(C)(C)[SiH2]CC1CCC1: 1.814
C[Si](C)(C)CCCC1CC1: 0.935
C[Si](C)(C)CCC1CCC1: 0.832
C=CCCCC[Si](C)(C)C: 0.680
C=C(C)CCC[Si](C)(C)C: 0.523
C[C@H]1CCC[C@@H]1[Si](C)(C)C: 0.000

## C12H21N3O4S (±0.013 eV)

CN[C@H]1C[C@@](S)(C=O)C(C)(C)[C@]1(/C=N\O)OC/C=N\O: 0.273
CN[C@H]1C[C@](S)(C=O)C(C)(C)[C@]1(/C=N\O)OC/C=N\O: 0.218
CN[C@H]1C[C@@](S)(C=O)C(C)(C)[C@]1(/C=N/O)OC/C=N\O: 0.145
CN[C@H]1C[C@](S)(C=O)C(C)(C)[C@]1(/C=N/O)OC/C=N\O: 0.000

## C8H15O2P (±0.009 eV)

CP(C)(=O)[C@H]1CCC[C@H]1C=O: 0.140
CP(C)(=O)[C@H]1CCC[C@@H]1C=O: 0.000

## C10H16ClNO4S2 (±0.012 eV)

CN(C)CC(=O)OC(=O)[C@H]1S[C@H](O)C[C@H](S)[C@H]1Cl: 0.126
CN(C)CC(=O)OC(=O)[C@H]1S[C@@H](O)C[C@H](S)[C@H]1Cl: 0.091
CN(C)CC(=O)OC(=O)[C@H]1S[C@H](O)C[C@@H](S)[C@H]1Cl: 0.067
CN(C)CC(=O)OC(=O)[C@H]1S[C@H](O)C[C@H](S)[C@@H]1Cl: 0.000

## C8H14O (±0.018 eV)

COCC/C=C/C1CC1: 1.709
CC(C)C/C=C/[C@H]1CO1: 1.353
C=C(C)C/C=C/COC: 1.330
OCCC/C=C\C1CC1: 1.259
C=C(C)/C=C/CCOC: 1.131
C=C[C@H](C=O)C(C)(C)C: 0.428
CC/C=C/[C@H](C=O)CC: 0.407
CC(=O)/C=C/CC(C)C: 0.000

## C12H15N5O2 (±0.04 eV)

NNc1cn[nH]c1CC(=O)c1noc2c1CCCC2: 2.167
C#Cn1c(N)nc2c1N(C(C)=O)CNC[C@H]2C(C)=O: 1.276
CCc1cn(C(C)=O)nc1C(=O)N(C)c1cc[nH]n1: 0.000

## C8H12F3NO4S (±0.012 eV)

CCOC(=O)[C@H]1C[C@@](OC)(OC(F)(F)F)SN1: 0.030
CCOC(=O)[C@H]1C[C@](OC)(OC(F)(F)F)SN1: 0.000

## C8H15NO2 (±0.009 eV)

CC(=O)[C@H]1CN[C@H](CCO)C1: 0.044
CC(=O)[C@H]1CN[C@@H](CCO)C1: 0.000